Geometry (computed, gas phase, Å, at the energy minimum)

17
C4H8O3S2
H -0.367 1.443 0.441
O -1.658 0.492 -0.161
S 1.108 -0.476 -1.800
S -1.384 -0.979 -0.224
H -0.110 1.607 -1.732
H 0.854 -0.714 0.601
O 2.558 2.079 0.012
C 1.418 1.768 -0.196
C 0.416 -1.159 -0.294
H -0.986 -0.962 2.121
H -2.633 -1.505 1.698
O 0.497 1.778 0.775
C 0.922 1.316 -1.558
C -1.578 -1.584 1.452
H 0.631 -2.228 -0.317
H 1.572 1.749 -2.313
H -1.261 -2.625 1.496
SMILES: C[S@@](=O)CSCC(=O)O